## Bond dissociation enthalpies (calculated, isolated molecules, 298.15 K, some bonds left out, machine-learned potential, ±2 kJ/mol)

### [N-]=[N+]=NCO

| bond | radicals formed | bond dissociation enthalpy (kJ/mol) |
| --- | --- | --- |
| O-H | [N-]=[N+]=NC[O] + hydrogen atom ([H]) | 443.3 |
| C-H | [N-]=[N+]=N[CH]O + hydrogen atom ([H]) | 383.8 |
| C-O | [CH2]N=[N+]=[N-] + hydroxyl radical ([OH]) | 373.6 |
| C-N | [N]=[N+]=[N-] + [CH2]O | 303.6 |

### NCOC(=O)CN[N+](=O)[O-]

| bond | radicals formed | bond dissociation enthalpy (kJ/mol) |
| --- | --- | --- |
| N-H | NCOC(=O)C[N][N+](=O)[O-] + hydrogen atom ([H]) | 433.7 |
| N-H | [NH]COC(=O)CN[N+](=O)[O-] + hydrogen atom ([H]) | 433.4 |
| C-O | NC[O] + O=[C]CN[N+](=O)[O-] | 423.2 |
| C-H | N[CH]OC(=O)CN[N+](=O)[O-] + hydrogen atom ([H]) | 408.0 |
| C-N | amino radical ([NH2]) + [CH2]OC(=O)CN[N+](=O)[O-] | 383.4 |
| C-O | [CH2]N + [O]C(=O)CN[N+](=O)[O-] | 379.9 |
| C-H | NCOC(=O)[CH]N[N+](=O)[O-] + hydrogen atom ([H]) | 362.9 |
| C-N | [CH2]C(=O)OCN + [NH][N+](=O)[O-] | 362.0 |
| C-C | NCO[C]=O + [CH2]N[N+](=O)[O-] | 358.4 |
| N-N | [NH]CC(=O)OCN + O=[N+][O-] | 209.0 |

### CN(C)C1CCN(C(N)=O)C1

| bond | radicals formed | bond dissociation enthalpy (kJ/mol) |
| --- | --- | --- |
| N-H | CN(C)C1CCN(C([NH])=O)C1 + hydrogen atom ([H]) | 449.5 |
| C-H | CN(C)C1[CH]CN(C(N)=O)C1 + hydrogen atom ([H]) | 418.9 |
| C-N | CN(C)C1CCN([C]=O)C1 + amino radical ([NH2]) | 403.7 |
| C-H | [CH2]N(C)C1CCN(C(N)=O)C1 + hydrogen atom ([H]) | 390.1 |
| C-H | CN(C)C1C[CH]N(C(N)=O)C1 + hydrogen atom ([H]) | 385.1 |
| C-H | CN(C)C1[CH]N(C(N)=O)CC1 + hydrogen atom ([H]) | 383.9 |
| C-H | CN(C)[C]1CCN(C(N)=O)C1 + hydrogen atom ([H]) | 382.9 |
| C-N | CN(C)C1CC[N]C1 + N[C]=O | 373.1 |
| C-N | C[N]C + NC(=O)N1C[CH]CC1 | 330.5 |
| C-N | methyl radical ([CH3]) + C[N]C1CCN(C(N)=O)C1 | 327.8 |

### CC(C)COC(=O)CC=O

| bond | radicals formed | bond dissociation enthalpy (kJ/mol) |
| --- | --- | --- |
| C-H | [CH2]C(C)COC(=O)CC=O + hydrogen atom ([H]) | 426.2 |
| C-O | CC(C)C[O] + O=[C]CC=O | 420.8 |
| C-H | CC(C)[CH]OC(=O)CC=O + hydrogen atom ([H]) | 414.1 |
| C-H | C[C](C)COC(=O)CC=O + hydrogen atom ([H]) | 406.3 |
| C-O | [CH2]C(C)C + [O]C(=O)CC=O | 385.6 |
| C-H | CC(C)COC(=O)[CH]C=O + hydrogen atom ([H]) | 380.5 |
| C-H | CC(C)COC(=O)C[C]=O + hydrogen atom ([H]) | 374.7 |
| C-C | isopropyl radical (C[CH]C) + [CH2]OC(=O)CC=O | 373.1 |
| C-C | methyl radical ([CH3]) + C[CH]COC(=O)CC=O | 372.8 |
| C-C | CC(C)CO[C]=O + [CH2]C=O | 353.3 |
| C-C | [CH2]C(=O)OCC(C)C + formyl radical ([CH]=O) | 327.1 |

### NCc1cccc(OCCc2ccccc2)c1

| bond | radicals formed | bond dissociation enthalpy (kJ/mol) |
| --- | --- | --- |
| C-H | NCc1[c]ccc(OCCc2ccccc2)c1 + hydrogen atom ([H]) | 474.7 |
| C-H | NCc1cc[c]c(OCCc2ccccc2)c1 + hydrogen atom ([H]) | 473.9 |
| C-H | NCc1cccc(OCCc2cc[c]cc2)c1 + hydrogen atom ([H]) | 473.1 |
| C-H | NCc1cccc(OCCc2c[c]ccc2)c1 + hydrogen atom ([H]) | 471.6 |
| C-H | NCc1cccc(OCCc2[c]cccc2)c1 + hydrogen atom ([H]) | 470.2 |
| C-H | NCc1c[c]cc(OCCc2ccccc2)c1 + hydrogen atom ([H]) | 469.9 |
| C-H | NCc1[c]c(OCCc2ccccc2)ccc1 + hydrogen atom ([H]) | 466.9 |
| C-C | [CH2]COc1cccc(CN)c1 + phenyl radical ([c]1ccccc1) | 434.7 |
| C-O | NCc1c[c]ccc1 + [O]CCc1ccccc1 | 428.5 |
| N-H | [NH]Cc1cccc(OCCc2ccccc2)c1 + hydrogen atom ([H]) | 422.5 |
| C-H | NCc1cccc(O[CH]Cc2ccccc2)c1 + hydrogen atom ([H]) | 404.9 |
| C-C | [CH2]N + [c]1cccc(OCCc2ccccc2)c1 | 398.9 |
| C-H | NCc1cccc(OC[CH]c2ccccc2)c1 + hydrogen atom ([H]) | 376.4 |
| C-H | N[CH]c1cccc(OCCc2ccccc2)c1 + hydrogen atom ([H]) | 340.9 |
| C-C | [CH2]Oc1cccc(CN)c1 + benzyl radical ([CH2]c1ccccc1) | 320.0 |
| C-N | amino radical ([NH2]) + [CH2]c1cccc(OCCc2ccccc2)c1 | 307.0 |
| C-O | NCc1cccc([O])c1 + [CH2]Cc1ccccc1 | 283.6 |

### CCOc1cc(C(C)C)ccc1N(C)c1ccccc1

| bond | radicals formed | bond dissociation enthalpy (kJ/mol) |
| --- | --- | --- |
| C-H | CCOc1cc(C(C)C)c[c]c1N(C)c1ccccc1 + hydrogen atom ([H]) | 473.8 |
| C-H | CCOc1cc(C(C)C)ccc1N(C)c1cc[c]cc1 + hydrogen atom ([H]) | 471.5 |
| C-H | CCOc1cc(C(C)C)[c]cc1N(C)c1ccccc1 + hydrogen atom ([H]) | 469.4 |
| C-H | CCOc1cc(C(C)C)ccc1N(C)c1c[c]ccc1 + hydrogen atom ([H]) | 468.7 |
| C-H | CCOc1cc(C(C)C)ccc1N(C)c1[c]cccc1 + hydrogen atom ([H]) | 465.6 |
| C-H | CCOc1[c]c(C(C)C)ccc1N(C)c1ccccc1 + hydrogen atom ([H]) | 463.4 |
| C-H | [CH2]COc1cc(C(C)C)ccc1N(C)c1ccccc1 + hydrogen atom ([H]) | 427.6 |
| C-H | [CH2]C(C)c1ccc(N(C)c2ccccc2)c(OCC)c1 + hydrogen atom ([H]) | 424.3 |
| C-C | CCOc1c[c]ccc1N(C)c1ccccc1 + isopropyl radical (C[CH]C) | 422.8 |
| C-O | CC[O] + CC(C)c1c[c]c(N(C)c2ccccc2)cc1 | 422.4 |
| C-H | C[CH]Oc1cc(C(C)C)ccc1N(C)c1ccccc1 + hydrogen atom ([H]) | 399.5 |
| C-H | [CH2]N(c1ccccc1)c1ccc(C(C)C)cc1OCC + hydrogen atom ([H]) | 382.4 |
| C-C | methyl radical ([CH3]) + [CH2]Oc1cc(C(C)C)ccc1N(C)c1ccccc1 | 371.0 |
| C-H | CCOc1cc([C](C)C)ccc1N(C)c1ccccc1 + hydrogen atom ([H]) | 364.6 |
| C-N | CCOc1cc(C(C)C)ccc1[N]C + phenyl radical ([c]1ccccc1) | 359.1 |
| C-N | CCOc1[c]ccc(C(C)C)c1 + C[N]c1ccccc1 | 355.9 |
| C-C | C[CH]c1ccc(N(C)c2ccccc2)c(OCC)c1 + methyl radical ([CH3]) | 316.2 |
| C-N | CCOc1cc(C(C)C)ccc1[N]c1ccccc1 + methyl radical ([CH3]) | 278.1 |
| C-O | ethyl radical ([CH2]C) + CC(C)c1ccc(N(C)c2ccccc2)c([O])c1 | 251.4 |

### CC#CC(O)C(=O)C[SiH3]

| bond | radicals formed | bond dissociation enthalpy (kJ/mol) |
| --- | --- | --- |
| C-C | methyl radical ([CH3]) + [C]#CC(O)C(=O)C[SiH3] | 528.5 |
| O-H | CC#CC([O])C(=O)C[SiH3] + hydrogen atom ([H]) | 452.7 |
| C-C | [C]#CC + O=C([CH]O)C[SiH3] | 433.7 |
| C-H | CC#CC(O)C(=O)[CH][SiH3] + hydrogen atom ([H]) | 396.8 |
| Si-H | CC#CC(O)C(=O)C[SiH2] + hydrogen atom ([H]) | 386.8 |
| C-H | [CH2]C#CC(O)C(=O)C[SiH3] + hydrogen atom ([H]) | 381.7 |
| C-C | CC#CC(O)[C]=O + [CH2][SiH3] | 363.9 |
| C-Si | [CH2]C(=O)C(O)C#CC + [SiH3] | 344.9 |
| C-O | CC#C[CH]C(=O)C[SiH3] + hydroxyl radical ([OH]) | 324.2 |
| C-H | CC#C[C](O)C(=O)C[SiH3] + hydrogen atom ([H]) | 300.1 |
| C-C | CC#C[CH]O + O=[C]C[SiH3] | 290.6 |

### CCOc1nn(C)c(C(F)F)c1F

| bond | radicals formed | bond dissociation enthalpy (kJ/mol) |
| --- | --- | --- |
| C-F | CCOc1[c]c(C(F)F)n(C)n1 + fluorine atom ([F]) | 526.9 |
| C-F | CCOc1nn(C)c([CH]F)c1F + fluorine atom ([F]) | 455.4 |
| C-O | CC[O] + Cn1n[c]c(F)c1C(F)F | 450.2 |
| C-H | [CH2]COc1nn(C)c(C(F)F)c1F + hydrogen atom ([H]) | 430.3 |
| C-H | CCOc1nn(C)c([C](F)F)c1F + hydrogen atom ([H]) | 408.6 |
| C-H | C[CH]Oc1nn(C)c(C(F)F)c1F + hydrogen atom ([H]) | 407.8 |
| C-H | [CH2]n1nc(OCC)c(F)c1C(F)F + hydrogen atom ([H]) | 391.7 |
| C-N | CCOC1=N[N]C(C(F)F)=C1F + methyl radical ([CH3]) | 351.6 |
| C-O | ethyl radical ([CH2]C) + Cn1nc([O])c(F)c1C(F)F | 275.3 |